# Geometry, computed (gas phase, Å, at the energy minimum)

17
C5H8FNO2
H 0.386 2.060 0.329
H 1.550 -1.523 -1.457
C 0.373 -1.468 0.732
H -1.273 -1.230 -0.496
H 0.013 -1.543 1.769
C -1.125 0.555 0.656
C 0.171 -0.021 -1.432
H -1.658 0.122 1.505
O 1.327 -2.120 0.375
F 0.828 0.938 1.941
H 1.587 -0.410 -2.807
H -1.852 1.065 0.027
N 1.126 -0.786 -1.998
C -0.134 1.578 1.153
C -0.470 -0.566 -0.151
O -0.232 1.020 -1.918
H -0.617 2.328 1.775
SMILES: NC(=O)[C@@H](C=O)CCF

18
C5H9NO3
H -0.842 1.567 -0.957
H -0.640 1.476 1.480
O 1.187 1.224 -1.267
C 0.075 -0.423 0.782
C -1.276 -0.854 0.203
H -0.468 -2.560 -0.569
C 0.121 1.766 -0.487
H 1.117 1.363 1.360
O -2.248 -0.126 0.310
O 1.390 -2.079 -0.426
H -2.199 -2.359 -0.769
C 1.327 -1.033 0.180
H 0.077 -0.808 1.811
H 1.045 1.449 -2.187
H 0.241 2.846 -0.376
N -1.328 -2.082 -0.352
H 2.244 -0.466 0.396
C 0.177 1.100 0.869
SMILES: NC(=O)[C@@H](C=O)CCO

15
C4H7NO2S
H 0.205 1.326 -2.043
H 0.265 2.322 0.163
O -0.631 1.536 1.774
S 2.182 0.435 -1.130
H 2.248 -0.841 -0.733
C 0.413 0.389 -1.526
C -0.309 -1.101 0.370
H -0.687 -2.090 2.084
H 0.216 -0.431 -2.208
H -1.046 -0.383 2.130
H -1.516 0.338 -0.589
O 0.198 -2.025 -0.240
N -0.831 -1.217 1.608
C -0.461 0.276 -0.288
C -0.247 1.465 0.630
SMILES: NC(=O)[C@@H](C=O)CS